Reaction enthalpies from bond strengths (computed, gas phase, 298.15 K, bond dissociation enthalpies in kJ/mol, machine-learned potential, ±2 kJ/mol)

CCC(=O)Nc1cccc(CO)c1 + ClCl (chlorine) → CCC(=O)Nc1cccc(C(O)Cl)c1 + Cl (hydrogen chloride); broken C-H in CCC(=O)Nc1cccc(CO)c1 348.6, Cl-Cl in ClCl (chlorine) 242.0; formed C-Cl in CCC(=O)Nc1cccc(C(O)Cl)c1 297.7, H-Cl in Cl (hydrogen chloride) 431.1; ΔH 590.6 - 728.8 = -138.2 kJ/mol

CC(Br)CS + CCl (chloromethane) → C (methane) + CC(Br)C(S)Cl; broken H-C in CC(Br)CS 386.3, C-Cl in CCl (chloromethane) 349.7; formed H-C in C (methane) 438.0, C-Cl in CC(Br)C(S)Cl 308.3; ΔH 736.0 - 746.3 = -10.3 kJ/mol